Calculated bonds broken and formed (isolated molecules, 298.15 K, bond dissociation enthalpies in kcal/mol, machine-learned potential, ±0.5 kcal/mol)

CC(=O)Oc1nccc(O)n1 + chloromethane, CCl -> methane, C + CC(=O)Oc1nc(O)cc(Cl)n1; broken H-C in CC(=O)Oc1nccc(O)n1 108.9, C-Cl in chloromethane, CCl 83.6; formed H-C in methane, C 104.7, C-Cl in CC(=O)Oc1nc(O)cc(Cl)n1 93.5; ΔH 192.5 - 198.2 = -5.7 kcal/mol

CC(=O)c1ccnc(C#N)n1 + hydrogen chloride, Cl -> CC(=O)c1ccnc(Cl)n1 + hydrogen cyanide, C#N; broken C-C in CC(=O)c1ccnc(C#N)n1 124.7, Cl-H in hydrogen chloride, Cl 103.0; formed C-Cl in CC(=O)c1ccnc(Cl)n1 93.5, C-H in hydrogen cyanide, C#N 126.3; ΔH 227.7 - 219.8 = 7.9 kcal/mol

CC(=O)c1ccnc([N+](=O)[O-])n1 + hydrogen, [H][H] -> O=[NH+][O-] + CC(=O)c1ccncn1; broken N-C in CC(=O)c1ccnc([N+](=O)[O-])n1 63.4, H-H in hydrogen, [H][H] 104.1; formed N-H in O=[NH+][O-] 70.4, C-H in CC(=O)c1ccncn1 109.2; ΔH 167.5 - 179.6 = -12.1 kcal/mol